**Isomers, calculated (gas phase, 298.15 K)**

C7H9NOS2 (±0.2 kcal/mol)

isomer	enthalpy above the lowest of these (kcal/mol)
C[S@@](=O)C/N=C\c1cccs1	5.3
C[S@@](=O)C/N=C/c1cccs1	0.0

C8H12O3S (±0.5 kcal/mol)

isomer	enthalpy above the lowest of these (kcal/mol)
C=C/C=C(/C(=O)COC)[S@@](C)=O	76.6
C=C/C=C(\COC)C(=O)[S@@](C)=O	76.2
C[S@@](=O)C(=O)CC(=O)C1CCC1	56.0
C[S@@](=O)C(=O)CCC(=O)C1CC1	53.4
C=CCC(=O)CCC(=O)[S@@](C)=O	51.1
C=C/C=C(\CC)C(=O)S(C)(=O)=O	50.3
C=C(C)C(=O)CCC(=O)[S@@](C)=O	46.3
CSC(=O)CCC(=O)CC(C)=O	12.0
COC(=O)[C@@H]1C[C@H](S)CCC1=O	9.2
CC(=O)O[C@@H]1C[C@H](S)CCC1=O	4.7
CC(=O)O[C@@H]1CCC(=O)[C@@H](S)C1	3.5
CS[C@@H]1CCC(=O)[C@@H](C(=O)O)C1	0.0

C11H8F2 (±0.2 kcal/mol)

isomer	enthalpy above the lowest of these (kcal/mol)
C#Cc1cccc(/C=C\C(F)F)c1	2.0
C#Cc1cccc(/C=C/C(F)F)c1	0.0

C7H10FNO (±0.2 kcal/mol)

isomer	enthalpy above the lowest of these (kcal/mol)
C=C(C)/C=N\C(=O)CCF	2.8
C=C(C)/C=N/C(=O)CCF	0.0